# Tautomeric equilibria, calculated (isolated molecules, 298.15 K, ±0.5 kcal/mol)

| tautomer A | tautomer B | ΔH (A to B) (kcal/mol) | ΔG (A to B) (kcal/mol) |
| --- | --- | --- | --- |
| C#CC=C(O)C(=O)C#CC | C#CCC(=O)C(=O)C#CC | 4.0 | 3.1 |
| C=C(C)C(=O)C(O)C(=C)C | C=C(C)C(=O)C(=O)C(C)C | -10.6 | -11.3 |
| C=C(C)C(=O)C(O)=C(C)C | C=C(C)C(=O)C(=O)C(C)C | -5.5 | -5.7 |
| C=C(C)C(O)=C(O)C(=C)C | C=C(C)C(=O)C(=O)C(C)C | -17.8 | -18.7 |
| C=CC(=O)C(O)=S | C=CC(=O)C(=O)S | -3.2 | -3.7 |
| C=CC(=O)C(=N)O | C=CC(=O)C(N)=O | -10.8 | -11.5 |
| C=CC=C(O)C(=O)C(F)(F)F | C=CCC(=O)C(=O)C(F)(F)F | 3.6 | 2.7 |
| CC=CC(=O)C(=O)C(F)(F)F | C=CCC(=O)C(=O)C(F)(F)F | 5.0 | 5.1 |
| C=CCC(=O)C(O)=CC#N | C=CCC(=O)C(=O)CC#N | 0.7 | -0.5 |
| C=CC=C(O)C(O)=CC#N | C=CCC(=O)C(=O)CC#N | -3.1 | -4.0 |
| CC=CC(=O)C(O)=CC#N | C=CCC(=O)C(=O)CC#N | 5.6 | 5.0 |
| C=CC=C(O)C(=O)CC#N | C=CCC(=O)C(=O)CC#N | 3.2 | 2.1 |